Electron affinities of radicals, computed (isolated molecules, 298.15 K, ±2 kJ/mol):

radical,anion,electron affinity (kJ/mol)
O=C1C=C(C(F)F)C=C[N]1,O=c1cc(C(F)F)cc[n-]1,300
O=C1C=C(C2CO2)C=C[N]1,O=c1cc(C2CO2)cc[n-]1,275
[O]Cc1cc[nH]c(=O)c1,O=c1cc(C[O-])cc[nH]1,237
O=C1C=C(CO)C=C[N]1,O=c1cc(CO)cc[n-]1,277
O=C1C=C(Cc2ccccc2)C=C[N]1,O=c1cc(Cc2ccccc2)cc[n-]1,269
O=C1C=C(Cl)C=C[N]1,O=c1cc(Cl)cc[n-]1,298
O=C1C=C(OC(F)(F)F)C=C[N]1,O=c1cc(OC(F)(F)F)cc[n-]1,307